Calculated conformers of CC(C)C[P@@](C)CC(C)(C)c1ncon1 (gas phase, atoms numbered as in the SMILES, hydrogens last, ±0.1 kcal/mol)

{"conformer": "1", "shape": "C1-C2-C4-P5 -172°; C2-C4-P5-C6 71°; C4-P5-C7-C8 82°; P5-C7-C8-C9 174°; C7-C8-C11-N12 -60°", "delta_e_kcal_per_mol": 0.00}
{"conformer": "2", "shape": "C1-C2-C4-P5 -170°; C2-C4-P5-C6 78°; C4-P5-C7-C8 -180°; P5-C7-C8-C9 -53°; C7-C8-C11-N12 59°", "delta_e_kcal_per_mol": 0.08}
{"conformer": "3", "shape": "C1-C2-C4-P5 -170°; C2-C4-P5-C6 78°; C4-P5-C7-C8 100°; P5-C7-C8-C9 178°; C7-C8-C11-N12 49°", "delta_e_kcal_per_mol": 0.13}
{"conformer": "4", "shape": "C1-C2-C4-P5 -171°; C2-C4-P5-C6 75°; C4-P5-C7-C8 161°; P5-C7-C8-C9 62°; C7-C8-C11-N12 -49°", "delta_e_kcal_per_mol": 0.24}
{"conformer": "5", "shape": "C1-C2-C4-P5 -171°; C2-C4-P5-C6 78°; C4-P5-C7-C8 99°; P5-C7-C8-C9 -58°; C7-C8-C11-N12 177°", "delta_e_kcal_per_mol": 0.82}